**Enthalpies of isomers (calculated, isolated molecules, 298.15 K, from a machine-learned potential, ±0.3 kcal/mol)**

**C6H9O2P**

isomer	enthalpy above the lowest of these (kcal/mol)
CP(C)C=C=CC(=O)O	0.0
CC#C[P@H]CCC(=O)O	3.9
CP(C)C1=C[C@H]1C(=O)O	15.6
COC[P@H]c1ccco1	19.1
C#CC[P@H]CC(=O)OC	20.4
C#CC[P@H]COC(C)=O	20.9
CP(C)[C@H]1C=C1C(=O)O	25.7
C#CCC[P@H]C(=O)OC	25.8

**C18H37FNOPSi**

isomer	enthalpy above the lowest of these (kcal/mol)
CP(C)ON[C@H]1CC[C@@H]2CC[C@](F)([Si](C)(C)C)CC[C@]2(C)CC1	0.0
CP(C)ON[C@H]1CC[C@H]2CC[C@@](F)([Si](C)(C)C)CC[C@]2(C)CC1	1.5
CP(C)ON[C@H]1CC[C@H]2CC[C@@](F)([Si](C)(C)C)CC[C@@]2(C)CC1	1.6
CP(C)ON[C@H]1CC[C@H]2CC[C@](F)([Si](C)(C)C)CC[C@]2(C)CC1	2.1

**C11H13FO**

isomer	enthalpy above the lowest of these (kcal/mol)
OCC[C@H]1C[C@@H]1c1ccc(F)cc1	0.0
OCC[C@H]1C[C@H]1c1ccc(F)cc1	0.3

**C8H15BO4S**

isomer	enthalpy above the lowest of these (kcal/mol)
COC(=O)[C@H]1CCSC[C@H](B(O)O)C1	0.0
COC(=O)[C@H]1CCSC[C@@H](B(O)O)C1	4.7